# Calculated geometry (isolated molecules, Å, at the energy minimum)

26
C11H5N7O3
C -1.12 3.05 -2.49
C 1.59 -3.45 2.71
N -1.60 1.17 -1.09
C -2.00 2.07 -1.99
H -1.55 4.57 -3.91
N -1.87 3.78 -3.37
N -3.25 2.21 -2.55
C 1.76 -3.18 4.78
O 0.45 -1.13 -1.38
H 1.16 -3.33 -0.47
O 1.36 -1.95 4.34
C 0.54 2.28 -1.25
C 1.25 -2.13 3.00
H 1.56 2.31 -0.90
H -3.91 3.62 -3.98
C 1.20 -3.02 0.57
C 0.46 -0.79 -0.23
N 1.91 -4.10 3.89
C 0.87 -1.70 0.89
N 0.15 3.19 -2.14
C -0.34 1.31 -0.75
N 0.88 -1.22 2.14
H 1.91 -3.27 5.84
O 0.14 0.44 0.22
C -3.12 3.23 -3.36
N 1.57 -3.93 1.48

Structure: O=C(Oc1cnc2[nH]cnc2n1)c1cnc2ncoc2n1

35
C15H15N3O2
C -1.62 2.99 1.39
C 3.10 -1.77 -1.62
H 1.89 -2.07 -3.37
C -2.82 2.82 2.31
N 3.86 -2.54 -3.76
C 5.41 -2.29 -1.94
N -2.12 -1.35 0.80
C -1.06 -1.79 0.12
H -4.04 -0.42 1.95
H -2.65 3.42 3.21
C -3.14 1.39 2.72
C -3.53 0.46 1.57
H -3.70 3.25 1.82
H 4.58 -1.58 -0.08
O 2.17 -0.92 0.40
C -1.54 0.84 0.04
C -1.78 2.32 0.01
H -2.29 0.96 3.26
H -0.72 2.61 1.87
C 2.02 -1.31 -0.72
C 4.40 -1.85 -1.11
O 0.80 -1.40 -1.33
H 5.86 -2.96 -3.93
C -0.27 -0.91 -0.59
H 6.43 -2.37 -1.59
C 5.09 -2.62 -3.25
H -3.97 1.42 3.43
H -0.85 -2.85 0.13
H -4.23 0.99 0.91
C -2.36 -0.03 0.77
H -1.46 4.06 1.22
C 2.89 -2.13 -2.95
H -1.06 2.74 -0.69
H -2.78 2.53 -0.37
N -0.48 0.39 -0.64

Structure: O=C(Oc1cnc2c(n1)CCCCC2)c1cccnc1

30
C16H11NO2
C -4.52 -1.68 -1.97
H 3.32 0.36 -0.01
C -1.24 -0.75 -0.49
C 2.35 0.64 3.23
O -0.12 0.35 1.90
H -5.35 -2.35 -1.79
C -0.25 0.13 -0.79
C 3.41 0.48 1.06
C 3.60 0.78 3.82
C -4.55 -0.81 -3.09
C -2.40 0.07 -2.46
C 2.26 0.49 1.85
N -1.38 0.94 -2.74
C 0.90 0.36 1.27
H 5.72 0.87 3.50
H 1.45 0.65 3.82
H -3.51 0.72 -4.17
H 5.54 0.60 1.05
H 0.45 1.66 -2.15
C 4.65 0.61 1.66
C -2.36 -0.80 -1.34
C 4.75 0.76 3.04
C -3.51 0.05 -3.33
H -5.41 -0.83 -3.75
O 0.94 0.25 -0.09
H -1.18 -1.40 0.37
C -3.45 -1.67 -1.12
C -0.36 0.96 -1.93
H 3.68 0.89 4.90
H -3.42 -2.33 -0.26

Structure: O=C(Oc1cnc2ccccc2c1)c1ccccc1